Acidities of COCC=CCN, calculated (gas phase, 298.15 K, machine-learned potential, ±1.8 kJ/mol):

{"ion_formed": "COCC=CC[NH-]", "atom": "N", "deprotonation_enthalpy_kj_per_mol": 1631}